Bond strengths of CSc1c(C#N)cccc1C(C)C (calculated, gas phase, 298.15 K, machine-learned potential, ±0.6 kcal/mol):

bond: radicals formed, bond dissociation enthalpy (kcal/mol)
- C-C: CSc1[c]cccc1C(C)C + [C]#N, 131.1
- C-H: CSc1c(C#N)[c]ccc1C(C)C + [H], 114.3
- C-H: CSc1c(C#N)c[c]cc1C(C)C + [H], 113.2
- C-H: CSc1c(C(C)C)[c]ccc1C#N + [H], 111.0
- C-C: CSc1[c]cccc1C#N + C[CH]C, 101.1
- C-H: [CH2]C(C)c1cccc(C#N)c1SC + [H], 100.8
- C-H: [CH2]Sc1c(C#N)cccc1C(C)C + [H], 95.4
- C-H: CSc1c(C#N)cccc1[C](C)C + [H], 90.9
- C-S: C[S] + CC(C)c1[c]c(C#N)ccc1, 84.9
- C-C: C[CH]c1cccc(C#N)c1SC + [CH3], 76.0
- C-S: [CH3] + CC(C)c1cccc(C#N)c1[S], 67.9